Isomers (computed, isolated molecules, 298.15 K, machine-learned potential, ±1.2 kJ/mol)

C12H18BN3O4S:

isomer	enthalpy above the lowest of these (kJ/mol)
C=C[C@H]1[C@H](Oc2nccnn2)[C@H](B(O)O)CS[C@@H]1CCO	0.0
C=C[C@H]1[C@H](Oc2nccnn2)[C@@H](B(O)O)CS[C@@H]1CCO	20.1
C=C[C@H]1[C@H](Oc2nccnn2)[C@H](B(O)O)CS[C@H]1CCO	14.8
C=C[C@H]1[C@H](Oc2nccnn2)[C@@H](B(O)O)CS[C@H]1CCO	8.2

C7H12O2S:

isomer	enthalpy above the lowest of these (kJ/mol)
CS[C@H]1CC[C@H](C(=O)O)C1	1.6
CS[C@H]1CC[C@@H](C(=O)O)C1	0.0

C9H17N7O2:

isomer	enthalpy above the lowest of these (kJ/mol)
CN[C@H]1CN[C@@H](N(C)c2nnn[nH]2)[C@H]1C(=O)OC	13.8
CN[C@H]1CN[C@H](N(C)c2nnn[nH]2)[C@@H]1C(=O)OC	9.2
CN[C@H]1CN[C@@H](N(C)c2nnn[nH]2)[C@@H]1C(=O)OC	0.0
CN[C@H]1CN[C@H](N(C)c2nnn[nH]2)[C@H]1C(=O)OC	3.0